Deprotonation enthalpies (computed, isolated molecules, 298.15 K, ±2 kJ/mol)

**C=CC(N)C(=O)OCN**

ion formed: atom, deprotonation enthalpy (kJ/mol)
- C=C[C-](N)C(=O)OCN: C, 1478
- C=CC([NH-])C(=O)OCN: N, 1604

**C#CCN(C)C(=O)CC=O**

- C#CCN(C)C(=O)[CH-]C=O: C, 1427
- [C-]#CCN(C)C(=O)CC=O: C, 1521

**O=CCOCS**

- O=CCOC[S-]: S, 1428
- O=C[CH-]OCS: C, 1492